Relaxed molecules: calculated positions (Å); atoms in the order of the SMILES, hydrogens last

{"atoms": ["O", "C", "O", "C", "C", "S", "N", "O", "H", "H", "H", "H", "H"],
 "positions": [[0.555, 0.491, 1.832], [-0.164, 1.008, 1.024], [-1.039, 1.987, 1.327], [-0.211, 0.701, -0.454], [0.564, -0.535, -0.792], [2.132, -0.298, -1.534], [0.153, -1.725, -0.573], [-1.115, -1.697, 0.038], [-0.944, 2.153, 2.274], [-1.252, 0.578, -0.745], [0.183, 1.566, -0.987], [2.434, -1.602, -1.578], [-1.295, -2.63, 0.166]]}

Bonds of each atom but hydrogen, with their lengths:
O1: C2 1.199
C2: O1 1.199, O3 1.348, C4 1.510
O3: C2 1.348, H9 0.966
C4: C2 1.510, C5 1.498, H10 1.088, H11 1.090
C5: C4 1.498, S6 1.751, N7 1.278
S6: C5 1.751, H12 1.339
N7: C5 1.278, O8 1.408
O8: N7 1.408, H13 0.959

Double bonds: O1=C2, C5=N7

SMILES: O=C(O)C/C(S)=N\O

---

{"atoms": ["O", "N", "C", "C", "C", "O", "O", "C", "C", "C", "C", "Cl", "C", "C", "H", "H", "H", "H", "H", "H", "H", "H"],
 "positions": [[-2.002, -1.583, -2.204], [-0.974, -0.958, -2.288], [-0.102, -1.034, -1.065], [-0.622, -1.99, -0.009], [0.437, -2.261, 1.023], [1.624, -2.182, 0.84], [-0.098, -2.642, 2.197], [0.067, 0.378, -0.566], [-1.056, 1.148, -0.261], [-0.92, 2.444, 0.217], [0.355, 2.967, 0.391], [0.537, 4.581, 0.986], [1.486, 2.218, 0.095], [1.335, 0.924, -0.386], [0.858, -1.383, -1.45], [-0.89, -2.947, -0.463], [-1.52, -1.612, 0.474], [0.642, -2.829, 2.788], [-2.049, 0.74, -0.4], [-1.785, 3.045, 0.45], [2.468, 2.645, 0.24], [2.209, 0.329, -0.61]]}

Bonds of each atom but hydrogen, with their lengths:
O1: N2 1.206
N2: O1 1.206, C3 1.504
C3: N2 1.504, C4 1.516, C8 1.507, H15 1.092
C4: C3 1.516, C5 1.503, H16 1.093, H17 1.087
C5: C4 1.503, O6 1.204, O7 1.345
O6: C5 1.204
O7: C5 1.345, H18 0.965
C8: C3 1.507, C9 1.395, C14 1.392
C9: C8 1.395, C10 1.388, H19 1.083
C10: C9 1.388, C11 1.389, H20 1.079
C11: C10 1.389, Cl12 1.730, C13 1.388
Cl12: C11 1.730
C13: C11 1.388, C14 1.389, H21 1.081
C14: C8 1.392, C13 1.389, H22 1.081

Double bonds: O1=N2, C5=O6
Aromatic bonds: C8:C9, C8:C14, C9:C10, C10:C11, C11:C13, C13:C14

SMILES: O=N[C@H](CC(=O)O)c1ccc(Cl)cc1

---

{"atoms": ["N", "C", "C", "C", "C", "C", "C", "O", "S", "H", "H", "H", "H", "H", "H", "H"],
 "positions": [[-1.639, -2.258, 0.482], [-0.6, -1.973, -0.499], [-0.067, -0.588, -0.308], [0.432, 0.257, -1.267], [0.899, 1.475, -0.723], [0.735, 1.533, 0.64], [1.085, 2.653, 1.502], [0.911, 2.682, 2.702], [0.014, 0.101, 1.262], [-2.459, -1.693, 0.305], [-1.921, -3.226, 0.434], [-0.917, -2.071, -1.543], [0.206, -2.691, -0.341], [0.457, 0.007, -2.317], [1.326, 2.284, -1.298], [1.536, 3.509, 0.97]]}

Bonds of each atom but hydrogen, with their lengths:
N1: C2 1.457, H10 1.011, H11 1.009
C2: N1 1.457, C3 1.496, H12 1.095, H13 1.091
C3: C2 1.496, C4 1.372, S9 1.716
C4: C3 1.372, C5 1.413, H14 1.080
C5: C4 1.413, C6 1.374, H15 1.080
C6: C5 1.374, C7 1.456, S9 1.720
C7: C6 1.456, O8 1.213, H16 1.104
O8: C7 1.213
S9: C3 1.716, C6 1.720

Double bond: C7=O8
Aromatic bonds: C3:C4, C3:S9, C4:C5, C5:C6, C6:S9

SMILES: NCc1ccc(C=O)s1

---

{"atoms": ["C", "C", "C", "C", "O", "C", "C", "C", "O", "C", "C", "C", "C", "N", "C", "C", "H", "H", "H", "H", "H", "H", "H", "H", "H", "H", "H", "H", "H", "H", "H", "H", "H"],
 "positions": [[-3.579, -1.0, 1.768], [-2.455, -1.574, 2.636], [-2.666, -3.049, 2.92], [-1.126, -1.317, 1.956], [-0.443, -2.231, 1.521], [-0.711, 0.1, 1.841], [0.17, 0.56, 0.939], [0.866, -0.28, -0.114], [1.884, -1.068, 0.474], [1.465, 0.595, -1.184], [0.635, 1.219, -2.111], [1.152, 2.066, -3.083], [2.525, 2.303, -3.151], [3.048, 3.198, -4.091], [3.359, 1.676, -2.225], [2.834, 0.833, -1.253], [-3.619, -1.522, 0.813], [-4.539, -1.131, 2.266], [-3.44, 0.062, 1.57], [-2.434, -1.014, 3.576], [-2.698, -3.615, 1.989], [-3.607, -3.198, 3.448], [-1.859, -3.458, 3.523], [-1.172, 0.795, 2.532], [0.412, 1.616, 0.952], [0.118, -0.933, -0.577], [1.405, -1.722, 0.999], [-0.432, 1.04, -2.081], [0.49, 2.541, -3.794], [4.012, 3.03, -4.321], [2.491, 3.284, -4.926], [4.427, 1.851, -2.266], [3.49, 0.343, -0.549]]}

Bonds of each atom but hydrogen, with their lengths:
C1: C2 1.532, H17 1.089, H18 1.089, H19 1.089
C2: C1 1.532, C3 1.517, C4 1.515, H20 1.094
C3: C2 1.517, H21 1.090, H22 1.089, H23 1.087
C4: C2 1.515, O5 1.221, C6 1.481
O5: C4 1.221
C6: C4 1.481, C7 1.342, H24 1.083
C7: C6 1.342, C8 1.516, H25 1.083
C8: C7 1.516, O9 1.415, C10 1.506, H26 1.096
O9: C8 1.415, H27 0.966
C10: C8 1.506, C11 1.392, C16 1.391
C11: C10 1.392, C12 1.389, H28 1.082
C12: C11 1.389, C13 1.395, H29 1.081
C13: C12 1.395, N14 1.399, C15 1.395
N14: C13 1.399, H30 1.005, H31 1.007
C15: C13 1.395, C16 1.390, H32 1.083
C16: C10 1.391, C15 1.390, H33 1.080

Double bonds: C4=O5, C6=C7
Aromatic bonds: C10:C11, C10:C16, C11:C12, C12:C13, C13:C15, C15:C16

SMILES: CC(C)C(=O)/C=C\[C@H](O)c1ccc(N)cc1

---

{"atoms": ["C", "C", "C", "S", "C", "C", "C", "B", "O", "O", "H", "H", "H", "H", "H", "H", "H", "H", "H", "H", "H"],
 "positions": [[0.901, -2.124, 0.795], [0.066, -1.517, -0.049], [0.509, -0.643, -1.182], [-0.276, 1.0, -1.089], [0.088, 1.46, 0.564], [-0.795, 2.076, 1.353], [-0.468, 2.594, 2.715], [0.073, -1.308, -2.558], [0.979, -2.081, -3.208], [-1.18, -1.173, -3.074], [0.53, -2.762, 1.585], [1.972, -2.0, 0.71], [-1.005, -1.648, 0.064], [1.594, -0.526, -1.157], [1.106, 1.281, 0.894], [-1.806, 2.221, 0.988], [0.559, 2.36, 2.988], [-0.596, 3.676, 2.762], [-1.131, 2.16, 3.464], [0.609, -2.475, -4.002], [-1.727, -0.573, -2.561]]}

Bonds of each atom but hydrogen, with their lengths:
C1: C2 1.333, H11 1.081, H12 1.081
C2: C1 1.333, C3 1.498, H13 1.085
C3: C2 1.498, S4 1.823, B8 1.589, H14 1.092
S4: C3 1.823, C5 1.754
C5: S4 1.754, C6 1.335, H15 1.085
C6: C5 1.335, C7 1.493, H16 1.085
C7: C6 1.493, H17 1.088, H18 1.091, H19 1.090
B8: C3 1.589, O9 1.357, O10 1.362
O9: B8 1.357, H20 0.961
O10: B8 1.362, H21 0.960

Double bonds: C1=C2, C5=C6

SMILES: C=C[C@H](S/C=C/C)B(O)O

---

{"atoms": ["O", "C", "C", "C", "Br", "C", "S", "H", "H", "H", "H", "H", "H", "H"],
 "positions": [[1.631, -0.522, 1.682], [1.832, 0.228, 0.757], [1.004, 0.275, -0.499], [-0.178, -0.669, -0.469], [-0.964, -0.736, -2.263], [-1.256, -0.325, 0.546], [-1.9, 1.362, 0.472], [2.677, 0.937, 0.785], [0.675, 1.304, -0.656], [1.668, 0.033, -1.332], [0.153, -1.688, -0.286], [-2.077, -1.034, 0.468], [-0.819, -0.421, 1.541], [-2.447, 1.258, -0.745]]}

Bonds of each atom but hydrogen, with their lengths:
O1: C2 1.208
C2: O1 1.208, C3 1.505, H8 1.103
C3: C2 1.505, C4 1.513, H9 1.092, H10 1.092
C4: C3 1.513, Br5 1.960, C6 1.520, H11 1.087
Br5: C4 1.960
C6: C4 1.520, S7 1.807, H12 1.088, H13 1.091
S7: C6 1.807, H14 1.338

Double bond: O1=C2

SMILES: O=CC[C@H](Br)CS

---

{"atoms": ["C", "C", "C", "O", "C", "C", "C", "O", "C", "C", "C", "C", "O", "H", "H", "H", "H", "H", "H", "H", "H"],
 "positions": [[1.743, 0.013, -4.442], [0.773, 0.085, -3.731], [-0.422, 0.19, -2.881], [-0.703, 1.532, -2.531], [-0.247, -0.624, -1.636], [-0.304, -0.122, -0.403], [-0.119, -1.026, 0.759], [0.04, -2.23, 0.648], [-0.127, -0.417, 2.094], [0.027, -0.972, 3.329], [-0.066, 0.099, 4.261], [-0.271, 1.222, 3.521], [-0.31, 0.932, 2.202], [2.605, -0.052, -5.058], [-1.265, -0.236, -3.44], [-0.602, 2.069, -3.32], [-0.068, -1.683, -1.775], [-0.474, 0.929, -0.232], [0.187, -2.017, 3.523], [0.007, 0.049, 5.332], [-0.402, 2.257, 3.779]]}

Bonds of each atom but hydrogen, with their lengths:
C1: C2 1.205, H14 1.061
C2: C1 1.205, C3 1.470
C3: C2 1.470, O4 1.415, C5 1.498, H15 1.098
O4: C3 1.415, H16 0.960
C5: C3 1.498, C6 1.332, H17 1.083
C6: C5 1.332, C7 1.484, H18 1.078
C7: C6 1.484, O8 1.220, C9 1.467
O8: C7 1.220
C9: C7 1.467, C10 1.363, O13 1.366
C10: C9 1.363, C11 1.423, H19 1.075
C11: C10 1.423, C12 1.360, H20 1.075
C12: C11 1.360, O13 1.351, H21 1.075
O13: C9 1.366, C12 1.351

Double bonds: C5=C6, C7=O8
Triple bond: C1#C2
Aromatic bonds: C9:C10, C9:O13, C10:C11, C11:C12, C12:O13

SMILES: C#C[C@H](O)/C=C/C(=O)c1ccco1

---

{"atoms": ["C", "C", "C", "C", "C", "C", "N", "C", "C", "C", "H", "H", "H", "H", "H", "H", "H", "H", "H", "H", "H", "H", "H", "H", "H"],
 "positions": [[-1.244, 0.582, 2.377], [-0.292, -0.203, 1.871], [-0.315, -1.693, 2.047], [0.872, 0.371, 1.112], [0.97, -0.169, -0.328], [2.141, 0.424, -0.984], [3.053, 0.916, -1.499], [-0.297, 0.061, -1.173], [-0.61, 1.541, -1.354], [-0.175, -0.639, -2.52], [-2.069, 0.172, 2.943], [-1.214, 1.656, 2.245], [-0.407, -2.208, 1.088], [-1.148, -2.001, 2.674], [0.611, -2.042, 2.507], [0.801, 1.458, 1.089], [1.801, 0.121, 1.628], [1.155, -1.245, -0.286], [-1.115, -0.398, -0.612], [0.215, 2.052, -1.851], [-1.498, 1.658, -1.974], [-0.802, 2.036, -0.403], [0.022, -1.705, -2.397], [0.638, -0.211, -3.107], [-1.096, -0.529, -3.091]]}

Bonds of each atom but hydrogen, with their lengths:
C1: C2 1.334, H11 1.081, H12 1.082
C2: C1 1.334, C3 1.501, C4 1.503
C3: C2 1.501, H13 1.092, H14 1.087, H15 1.091
C4: C2 1.503, C5 1.541, H16 1.090, H17 1.092
C5: C4 1.541, C6 1.467, C8 1.540, H18 1.093
C6: C5 1.467, N7 1.157
N7: C6 1.157
C8: C5 1.540, C9 1.524, C10 1.523, H19 1.093
C9: C8 1.524, H20 1.090, H21 1.089, H22 1.089
C10: C8 1.523, H23 1.091, H24 1.090, H25 1.089

Double bond: C1=C2
Triple bond: C6#N7

SMILES: C=C(C)C[C@H](C#N)C(C)C